Conformers (computed, isolated molecules, atoms numbered as in the SMILES, hydrogens last, ±0.4 kJ/mol):

C[Si](C)(C)[C@H](O)/C=C/C(=O)Cc1ccccc1

conformer	shape	ΔE (kJ/mol)
1	C1-Si2-C5-O6 -180°; Si2-C5-O6-H28 -177°; Si2-C5-C7-C8 107°; C7-C8-C9-O10 2°; C8-C9-C11-C12 64°	0.0
2	C1-Si2-C5-O6 63°; Si2-C5-O6-H28 59°; Si2-C5-C7-C8 103°; C7-C8-C9-O10 -12°; C8-C9-C11-C12 -64°	3.5
3	C1-Si2-C5-O6 -53°; Si2-C5-O6-H28 52°; Si2-C5-C7-C8 -93°; C7-C8-C9-O10 -178°; C8-C9-C11-C12 -72°	3.6
4	C1-Si2-C5-O6 -64°; Si2-C5-O6-H28 -55°; Si2-C5-C7-C8 110°; C7-C8-C9-O10 -5°; C8-C9-C11-C12 -61°	4.5
5	C1-Si2-C5-O6 -58°; Si2-C5-O6-H28 -178°; Si2-C5-C7-C8 107°; C7-C8-C9-O10 1°; C8-C9-C11-C12 -132°	7.6

C[Si](C)(C)[C@H](O)/C=C\C(=O)Cc1ccccc1

conformer	shape	ΔE (kJ/mol)
1	C1-Si2-C5-O6 178°; Si2-C5-O6-H28 168°; Si2-C5-C7-C8 -89°; C7-C8-C9-O10 4°; C8-C9-C11-C12 -72°	0.0
2	C1-Si2-C5-O6 54°; Si2-C5-O6-H28 169°; Si2-C5-C7-C8 -93°; C7-C8-C9-O10 11°; C8-C9-C11-C12 70°	2.7
3	C1-Si2-C5-O6 59°; Si2-C5-O6-H28 62°; Si2-C5-C7-C8 -88°; C7-C8-C9-O10 7°; C8-C9-C11-C12 -69°	3.0
4	C1-Si2-C5-O6 174°; Si2-C5-O6-H28 167°; Si2-C5-C7-C8 -90°; C7-C8-C9-O10 8°; C8-C9-C11-C12 -176°	6.7